Enthalpies of isomers (calculated, isolated molecules, 298.15 K)

C10H11F3N2 (±0.2 kcal/mol):

isomer: relative enthalpy (kcal/mol)
NC[C@H]1N[C@H]1c1ccc(C(F)(F)F)cc1: 0.0
NC[C@H]1N[C@@H]1c1ccc(C(F)(F)F)cc1: 0.7

C14H11N7O (±0.9 kcal/mol):

O=C(Nc1ccccc1)c1cnccc1/N=C/c1nn[nH]n1: 0.0
O=C(Cc1n[nH]c(/N=C/c2ccnnn2)n1)c1ccccc1: 26.4
O[C@H](c1cnc(/N=N/c2ccccc2)nc1)c1ncncn1: 9.9
O=C(Cc1[nH]cnc1/N=N/c1cncnc1)c1cccnc1: 8.8

C9H14ClN3O4S (±0.3 kcal/mol):

CN([C@H]1S[C@H](Cl)O[C@H]1C=O)[C@]1([N+](=O)[O-])CCNC1: 0.0
CN([C@H]1S[C@H](Cl)O[C@@H]1C=O)[C@@]1([N+](=O)[O-])CCNC1: 0.1
CN([C@H]1S[C@H](Cl)O[C@@H]1C=O)[C@]1([N+](=O)[O-])CCNC1: 0.3
CN([C@H]1S[C@H](Cl)O[C@H]1C=O)[C@@]1([N+](=O)[O-])CCNC1: 0.8